Calculated reaction enthalpies from bond strengths (isolated molecules, 298.15 K, bond dissociation enthalpies in kJ/mol, from a machine-learned potential, ±2 kJ/mol)

COCC=CC(=O)CN + hydrogen peroxide, OO -> methyl hydroperoxide, COO + NCC(=O)C=CCO: ΔH -9.2 kJ/mol
  broken: O-C in COCC=CC(=O)CN 285.3, O-O in hydrogen peroxide, OO 209.5
  formed: O-O in methyl hydroperoxide, COO 184.3, C-O in NCC(=O)C=CCO 319.7